**Conformers of CS(=O)(=O)C/C=C/N, computed (gas phase, atoms numbered as in the SMILES, hydrogens last, from a machine-learned potential, ±0.1 kcal/mol)**

conformer: shape | relative energy (kcal/mol)
1: C1-S2-C5-C6 61°; S2-C5-C6-C7 -114°; C6-C7-N8-H16 17° | 0.00
2: C1-S2-C5-C6 -55°; S2-C5-C6-C7 -82°; C6-C7-N8-H16 154° | 1.06
3: C1-S2-C5-C6 175°; S2-C5-C6-C7 101°; C6-C7-N8-H16 21° | 1.10

17
CS(=O)(=O)C/C=C/N conformer 1, 0.00 kcal/mol
C -2.061 0.001 -0.500
S -1.172 -1.521 -0.386
O -1.520 -2.329 -1.520
O -1.348 -2.036 0.942
C 0.538 -1.040 -0.567
C 0.998 -0.117 0.506
C 1.349 1.149 0.251
N 1.678 2.108 1.198
H -1.733 0.667 0.292
H -3.107 -0.266 -0.369
H -1.902 0.436 -1.482
H 1.054 -2.002 -0.553
H 0.638 -0.609 -1.563
H 1.005 -0.499 1.519
H 1.332 1.520 -0.768
H 1.905 1.744 2.109
H 2.346 2.794 0.891

17
CS(=O)(=O)C/C=C/N conformer 2, 1.06 kcal/mol
C 1.745 0.526 -1.376
S 1.707 -0.552 0.023
O 2.655 -1.608 -0.195
O 1.801 0.258 1.205
C 0.069 -1.275 -0.026
C -1.036 -0.276 -0.065
C -1.494 0.313 1.047
N -2.425 1.333 1.098
H 1.607 -0.058 -2.282
H 0.972 1.281 -1.259
H 2.730 0.986 -1.368
H 0.062 -1.876 0.884
H 0.062 -1.952 -0.879
H -1.433 0.006 -1.033
H -1.074 0.043 2.008
H -2.962 1.391 1.945
H -2.985 1.460 0.272

17
CS(=O)(=O)C/C=C/N conformer 3, 1.10 kcal/mol
C 2.422 -0.899 1.339
S 1.391 -0.489 -0.038
O 2.113 0.428 -0.872
O 0.887 -1.714 -0.588
C 0.028 0.398 0.713
C -0.876 0.910 -0.353
C -2.018 0.285 -0.663
N -2.933 0.698 -1.618
H 2.763 0.014 1.818
H 1.868 -1.531 2.028
H 3.265 -1.445 0.923
H 0.473 1.197 1.306
H -0.474 -0.310 1.372
H -0.546 1.772 -0.918
H -2.322 -0.592 -0.105
H -2.564 1.320 -2.319
H -3.477 -0.042 -2.024